One bond to hydrogen stretched or pressed: computed positions (Å) and forces (eV/Å, ±0.009); atoms in the order of the SMILES, hydrogens last

molecule,bond,relaxed length (Å),length (Å),"force on H, away from its neighbour (eV/Å)",energy above the relaxed shape (eV)
CC#CCOC(=O)/C=C\N(C)C,C11–H20,1.09,1.20,-2.65,0.16
CS(=O)(=O)C[C@@H](N)c1ccc(C#N)cc1,C1–H17,1.09,1.00,3.77,0.15
O=C(Cc1cccs1)/N=C\Br,C5–H14,1.07,1.18,-2.82,0.17
c1ccc(Cn2cccc2)cc1,C10–H21,1.08,1.40,-4.98,1.08
CS/C=C(\C)c1ccc(N)cc1,C1–H13,1.09,1.20,-2.64,0.16
CC(=O)C=C=CC(C)(C)C,C9–H20,1.09,0.96,6.31,0.36

CC#CCOC(=O)/C=C\N(C)C:

atom x y z Fx Fy Fz
C1 -3.41 4.49 2.11 0.01 0.01 0.01
C2 -2.89 3.34 1.37 0.01 -0.01 0.00
C3 -2.46 2.40 0.76 0.00 0.00 -0.01
C4 -1.96 1.26 0.01 -0.01 0.01 0.01
O5 -0.58 1.06 0.35 0.01 -0.01 0.00
C6 0.01 0.04 -0.33 -0.04 -0.02 -0.03
O7 -0.60 -0.63 -1.13 0.01 0.05 0.01
C8 1.43 -0.02 -0.01 0.03 -0.01 -0.01
C9 2.31 -0.99 -0.36 -0.03 0.02 0.00
N10 2.11 -2.26 -0.77 -0.14 -0.07 0.00
C11 0.85 -2.96 -0.59 -1.32 0.26 -1.95
C12 3.18 -3.00 -1.40 0.02 0.00 -0.03
H13 -4.40 4.28 2.51 -0.01 0.00 0.00
H14 -3.47 5.37 1.48 0.00 0.00 0.00
H15 -2.75 4.72 2.95 -0.01 0.00 -0.01
H16 -2.53 0.36 0.23 0.00 0.00 0.00
H17 -2.04 1.43 -1.07 0.00 0.00 0.00
H18 1.84 0.86 0.46 0.00 0.00 0.00
H19 3.36 -0.74 -0.28 0.01 0.00 0.00
H20 0.13 -2.85 -1.54 1.58 -0.27 2.11
H21 1.08 -4.01 -0.42 -0.04 -0.01 -0.07
H22 0.34 -2.56 0.27 -0.07 0.03 -0.08
H23 4.11 -2.44 -1.31 -0.01 0.00 0.01
H24 3.30 -3.97 -0.93 0.00 -0.01 0.01
H25 2.97 -3.15 -2.46 -0.01 0.00 0.00

CS(=O)(=O)C[C@@H](N)c1ccc(C#N)cc1:

atom x y z Fx Fy Fz
C1 -0.16 4.03 -1.08 -0.36 0.90 3.45
S2 -1.18 2.83 -0.27 -0.01 0.05 0.05
O3 -2.40 2.72 -1.02 0.03 0.00 0.00
O4 -1.23 3.15 1.12 -0.01 -0.02 0.01
C5 -0.26 1.32 -0.46 -0.01 0.00 0.01
C6 -1.05 0.14 0.13 0.00 0.01 0.00
N7 -2.10 -0.25 -0.81 0.01 0.00 0.01
C8 -0.09 -1.01 0.36 -0.01 0.02 0.02
C9 0.55 -1.14 1.59 -0.03 0.03 -0.02
C10 1.47 -2.15 1.80 0.03 -0.02 0.04
C11 1.76 -3.05 0.77 0.00 -0.02 -0.01
C12 2.71 -4.11 0.99 -0.07 0.08 -0.02
N13 3.48 -4.95 1.16 0.05 -0.06 0.01
C14 1.12 -2.93 -0.46 0.02 -0.02 -0.02
C15 0.20 -1.91 -0.67 0.02 -0.02 0.00
H16 -0.69 4.97 -0.99 -0.01 0.01 0.07
H17 -0.05 3.78 -2.04 0.39 -0.95 -3.63
H18 0.80 4.09 -0.57 -0.03 0.01 0.05
H19 -0.08 1.15 -1.52 0.01 0.00 -0.01
H20 0.67 1.46 0.07 0.00 0.01 0.00
H21 -1.43 0.45 1.11 0.00 -0.01 -0.01
H22 -2.70 0.55 -1.00 0.00 0.00 0.00
H23 -2.67 -0.97 -0.40 0.00 0.00 0.00
H24 0.32 -0.45 2.39 0.00 -0.01 -0.01
H25 1.96 -2.26 2.76 -0.01 0.00 -0.02
H26 1.35 -3.63 -1.25 -0.01 0.01 0.02
H27 -0.31 -1.81 -1.61 -0.01 0.00 -0.01

O=C(Cc1cccs1)/N=C\Br:

atom x y z Fx Fy Fz
O1 -0.65 -1.59 -2.60 -0.02 0.03 0.05
C2 -0.98 -0.98 -1.62 0.01 -0.05 -0.05
C3 -0.85 0.52 -1.46 -0.02 0.03 0.01
C4 0.13 0.87 -0.38 -0.10 -0.01 0.00
C5 -0.12 1.07 0.96 -2.44 -0.05 1.01
C6 1.06 1.30 1.71 -0.07 0.01 0.11
C7 2.19 1.28 0.93 0.02 0.01 -0.04
S8 1.81 0.98 -0.71 0.00 0.00 0.02
N9 -1.63 -1.61 -0.53 0.00 0.01 -0.01
C10 -1.04 -2.28 0.34 0.00 0.00 0.00
Br11 0.84 -2.59 0.44 0.00 0.00 0.01
H12 -1.82 0.93 -1.20 0.02 -0.01 0.00
H13 -0.54 0.92 -2.42 0.00 0.00 0.00
H14 -1.21 1.04 1.42 2.60 0.06 -1.10
H15 1.08 1.48 2.77 0.00 0.00 0.00
H16 3.21 1.44 1.24 -0.01 -0.01 0.00
H17 -1.57 -2.78 1.14 0.00 0.00 0.01

c1ccc(Cn2cccc2)cc1:

atom x y z Fx Fy Fz
C1 -1.11 -2.96 1.19 -0.01 0.01 0.01
C2 -1.34 -1.61 1.45 -0.01 0.00 0.01
C3 -0.65 -0.63 0.74 -0.01 0.02 0.01
C4 0.27 -0.99 -0.24 0.00 -0.03 0.02
C5 1.04 0.04 -1.03 -0.01 -0.05 -0.03
N6 0.68 1.40 -0.72 0.28 -0.21 0.12
C7 -0.41 2.06 -1.22 -0.02 0.04 -0.02
C8 -0.56 3.24 -0.54 -0.01 -0.04 -0.02
C9 0.47 3.30 0.43 0.20 0.11 0.25
C10 1.21 2.14 0.30 3.50 -1.46 2.20
C11 0.50 -2.35 -0.50 0.04 0.04 -0.04
C12 -0.19 -3.32 0.21 0.00 -0.04 0.01
H13 -1.64 -3.72 1.74 0.00 0.00 0.00
H14 -2.05 -1.32 2.20 0.02 -0.01 -0.01
H15 -0.84 0.41 0.94 0.00 0.00 0.00
H16 2.11 -0.07 -0.84 0.00 0.02 0.01
H17 0.88 -0.12 -2.10 -0.01 0.01 -0.01
H18 -0.99 1.63 -2.03 0.02 0.00 0.02
H19 -1.31 3.99 -0.73 0.03 -0.01 0.01
H20 0.66 4.09 1.13 0.00 -0.02 -0.02
H21 2.33 1.68 1.01 -3.98 1.61 -2.53
H22 1.21 -2.63 -1.26 -0.02 0.00 0.02
H23 0.00 -4.37 0.00 0.00 0.01 0.00

CS/C=C(\C)c1ccc(N)cc1:

atom x y z Fx Fy Fz
C1 -1.85 -4.09 1.00 -0.52 1.10 2.08
S2 -2.22 -2.95 -0.34 0.02 -0.01 0.08
C3 -1.13 -1.65 0.08 0.00 -0.01 -0.02
C4 -0.77 -0.66 -0.76 -0.01 0.00 0.00
C5 -1.31 -0.60 -2.16 0.02 0.00 0.01
C6 0.12 0.43 -0.30 0.01 -0.02 0.01
C7 1.09 0.23 0.68 0.00 0.03 -0.02
C8 1.92 1.25 1.11 0.00 -0.01 0.01
C9 1.80 2.53 0.56 0.00 0.01 0.00
N10 2.67 3.56 0.94 -0.01 0.03 0.01
C11 0.85 2.74 -0.43 -0.02 -0.02 -0.02
C12 0.03 1.71 -0.86 0.01 0.02 0.01
H13 -2.09 -3.58 2.06 0.56 -1.15 -2.31
H14 -2.49 -4.95 0.87 -0.04 0.02 0.08
H15 -0.81 -4.40 0.97 0.00 0.05 0.09
H16 -0.79 -1.66 1.11 -0.01 -0.01 0.00
H17 -0.56 -0.21 -2.84 0.00 0.00 -0.01
H18 -2.18 0.05 -2.22 -0.01 0.01 0.00
H19 -1.61 -1.59 -2.50 0.00 0.00 -0.01
H20 1.23 -0.76 1.10 0.00 -0.02 0.00
H21 2.68 1.06 1.86 0.00 0.00 0.00
H22 3.03 3.46 1.88 0.00 0.00 -0.01
H23 2.31 4.48 0.80 0.01 -0.03 0.00
H24 0.75 3.73 -0.88 0.00 0.00 0.00
H25 -0.71 1.91 -1.63 0.00 0.00 0.00

CC(=O)C=C=CC(C)(C)C:

atom x y z Fx Fy Fz
C1 2.41 -1.71 1.19 0.03 0.02 -0.03
C2 2.08 -0.81 2.35 0.00 -0.02 0.00
O3 2.85 -0.63 3.27 0.02 0.01 0.02
C4 0.77 -0.11 2.34 0.01 0.02 0.02
C5 -0.11 -0.24 1.37 -0.03 0.00 -0.02
C6 -0.95 -0.37 0.38 0.00 0.02 0.05
C7 -0.99 0.49 -0.86 0.04 -0.09 0.11
C8 0.10 1.55 -0.84 -0.02 0.00 -0.02
C9 -0.80 -0.42 -2.08 0.34 -3.27 5.01
C10 -2.37 1.16 -0.94 -0.02 0.00 0.00
H11 2.43 -1.14 0.26 0.00 -0.01 0.01
H12 1.64 -2.48 1.08 -0.01 -0.01 0.00
H13 3.38 -2.17 1.37 -0.01 0.01 0.00
H14 0.57 0.53 3.19 0.00 -0.01 -0.01
H15 -1.69 -1.16 0.45 0.00 0.00 -0.01
H16 -0.02 2.21 0.03 0.00 0.00 -0.01
H17 1.09 1.10 -0.78 0.00 0.00 0.00
H18 0.05 2.16 -1.74 0.01 0.00 0.01
H19 -1.58 -1.19 -2.12 0.03 -0.04 0.09
H20 -0.86 0.10 -2.89 -0.36 3.41 -5.30
H21 0.17 -0.91 -2.05 -0.02 -0.04 0.09
H22 -2.53 1.81 -0.08 0.01 0.01 -0.01
H23 -3.16 0.41 -0.95 0.00 0.00 0.00
H24 -2.45 1.76 -1.84 0.00 0.00 0.00